## Vibrations (computed, gas phase, harmonic)

### Nc1ccc([C@H](O)/C=C/c2ccco2)cc1, C13H13NO2

Frequencies (harmonic, cm-1): 22, 32, 40, 103, 107, 123, 203, 224, 232, 274, 285, 296, 334, 386, 406, 418, 467, 535, 563, 606, 616, 626, 656, 680, 743, 747, 779, 800, 815, 830, 844, 848, 875, 883, 899, 941, 953, 974, 978, 994, 1030, 1033, 1091, 1102, 1125, 1143, 1187, 1194, 1208, 1227, 1240, 1285, 1293, 1308, 1321, 1326, 1355, 1374, 1406, 1427, 1474, 1534, 1557, 1610, 1635, 1656, 1674, 1716, 2982, 3165, 3170, 3179, 3182, 3189, 3205, 3257, 3268, 3291, 3569, 3672, 3845
Zero-point energy: 613.9 kJ/mol
Entropy at 298.15 K (vibrations below 60 cm^-1 counted as 60): 502.5 J/(mol K)
Rotational constants (GHz): 1.197, 0.216, 0.200

### Nc1ccc(/C=C/[C@H](O)[SiH3])cc1, C9H13NOSi

Frequencies (harmonic, cm-1): 20, 50, 79, 97, 158, 184, 204, 231, 279, 303, 314, 350, 388, 411, 417, 496, 515, 546, 621, 640, 653, 684, 720, 754, 817, 825, 838, 867, 876, 931, 950, 954, 958, 964, 970, 998, 1032, 1090, 1122, 1146, 1164, 1199, 1233, 1294, 1301, 1311, 1333, 1347, 1360, 1379, 1470, 1559, 1627, 1656, 1674, 1695, 2247, 2259, 2272, 2976, 3151, 3156, 3168, 3171, 3185, 3192, 3568, 3670, 3792
Zero-point energy: 519.5 kJ/mol
Entropy at 298.15 K (vibrations below 60 cm^-1 counted as 60): 471.9 J/(mol K)
Rotational constants (GHz): 2.483, 0.289, 0.277